Bond dissociation enthalpy by substituent, calculated (gas phase, 298.15 K, ±0.5 kcal/mol)

| substituent | molecule | product | bond dissociation enthalpy (kcal/mol) |
| --- | --- | --- | --- |
| bromo | C=CCCCCBr | [CH2]CC=C + [CH2]CBr | 87.7 |
| mercapto | C=CCCCCS | [CH2]CC=C + [CH2]CS | 88.3 |
| tert-butyl | C=CCCCCC(C)(C)C | [CH2]CC=C + [CH2]CC(C)(C)C | 88.5 |
| H | C=CCCCC | [CH2]CC=C + [CH2]C | 88.7 |
| ethyl | C=CCCCCCC | [CH2]CC=C + [CH2]CCC | 89.0 |
| hydroxymethyl | C=CCCCCCO | [CH2]CC=C + [CH2]CCO | 89.1 |
| dimethylamino | C=CCCCCN(C)C | [CH2]CC=C + [CH2]CN(C)C | 89.2 |
| formyl | C=CCCCCC=O | [CH2]CC=C + [CH2]CC=O | 89.2 |
| cyclopropyl | C=CCCCCC1CC1 | [CH2]CC=C + [CH2]CC1CC1 | 89.2 |
| amino | C=CCCCCN | [CH2]CC=C + [CH2]CN | 89.3 |
| 2-oxopropyl | C=CCCCCCC(C)=O | [CH2]CC=C + [CH2]CCC(C)=O | 89.3 |
| carboxymethyl | C=CCCCCCC(=O)O | [CH2]CC=C + [CH2]CCC(=O)O | 89.4 |
| methoxycarbonyl | C=CCCCCC(=O)OC | [CH2]CC=C + [CH2]CC(=O)OC | 89.5 |
| carboxy | C=CCCCCC(=O)O | [CH2]CC=C + [CH2]CC(=O)O | 89.6 |
| carbamoyl | C=CCCCCC(N)=O | [CH2]CC=C + [CH2]CC(N)=O | 89.7 |
| 2-hydroxyethyl | C=CCCCCCCO | [CH2]CC=C + [CH2]CCCO | 89.8 |
| phenyl | C=CCCCCc1ccccc1 | [CH2]CC=C + [CH2]Cc1ccccc1 | 89.9 |
| acetamido | C=CCCCCNC(C)=O | [CH2]CC=C + [CH2]CNC(C)=O | 90.0 |
| 4-nitrophenyl | C=CCCCCc1ccc([N+](=O)[O-])cc1 | [CH2]CC=C + [CH2]Cc1ccc([N+](=O)[O-])cc1 | 90.1 |
| methoxy | C=CCCCCOC | [CH2]CC=C + [CH2]COC | 90.2 |
| trifluoromethyl | C=CCCCCC(F)(F)F | [CH2]CC=C + [CH2]CC(F)(F)F | 90.3 |
| acetoxy | C=CCCCCOC(C)=O | [CH2]CC=C + [CH2]COC(C)=O | 90.5 |
| trifluoromethoxy | C=CCCCCOC(F)(F)F | [CH2]CC=C + [CH2]COC(F)(F)F | 91.0 |

| substituent | molecule | product | bond dissociation enthalpy (kcal/mol) |
| --- | --- | --- | --- |
| phenyl | C#CC1CN(c2ccccc2)CCO1 | C#CC1CN(c2ccccc2)[CH]CO1 + [H] | 91.6 |
| isopropyl | C#CC1CN(C(C)C)CCO1 | C#CC1CN(C(C)C)[CH]CO1 + [H] | 92.2 |
| tert-butyl | C#CC1CN(C(C)(C)C)CCO1 | C#CC1CN(C(C)(C)C)[CH]CO1 + [H] | 92.4 |
| vinyl | C#CC1CN(C=C)CCO1 | C#CC1CN(C=C)[CH]CO1 + [H] | 92.5 |
| dimethylamino | C#CC1CN(N(C)C)CCO1 | C#CC1CN(N(C)C)[CH]CO1 + [H] | 93.1 |
| carbamoyl | C#CC1CN(C(N)=O)CCO1 | C#CC1CN(C(N)=O)[CH]CO1 + [H] | 93.2 |
| hydroxymethyl | C#CC1CN(CO)CCO1 | C#CC1CN(CO)[CH]CO1 + [H] | 93.2 |
| H | C#CC1CNCCO1 | C#CC1CN[CH]CO1 + [H] | 93.2 |
| ethyl | C#CC1CN(CC)CCO1 | C#CC1CN(CC)[CH]CO1 + [H] | 93.3 |
| methyl | C#CC1CN(C)CCO1 | C#CC1CN(C)[CH]CO1 + [H] | 93.3 |
| acetyl | C#CC1CN(C(C)=O)CCO1 | C#CC1CN(C(C)=O)[CH]CO1 + [H] | 93.4 |
| aminomethyl | C#CC1CN(CN)CCO1 | C#CC1CN(CN)[CH]CO1 + [H] | 93.4 |
| benzyl | C#CC1CN(Cc2ccccc2)CCO1 | C#CC1CN(Cc2ccccc2)[CH]CO1 + [H] | 93.5 |
| cyclopropyl | C#CC1CN(C2CC2)CCO1 | C#CC1CN(C2CC2)[CH]CO1 + [H] | 93.8 |
| methylthio | C#CC1CN(SC)CCO1 | C#CC1CN(SC)[CH]CO1 + [H] | 94.0 |
| amino | C#CC1CN(N)CCO1 | C#CC1CN(N)[CH]CO1 + [H] | 94.2 |
| nitro | C#CC1CN([N+](=O)[O-])CCO1 | C#CC1CN([N+](=O)[O-])[CH]CO1 + [H] | 94.5 |
| ethynyl | C#CC1CN(C#C)CCO1 | C#CC1CN(C#C)[CH]CO1 + [H] | 94.7 |
| mercapto | C#CC1CN(S)CCO1 | C#CC1CN(S)[CH]CO1 + [H] | 94.8 |
| acetamido | C#CC1CN(NC(C)=O)CCO1 | C#CC1CN(NC(C)=O)[CH]CO1 + [H] | 94.9 |
| carboxy | C#CC1CN(C(=O)O)CCO1 | C#CC1CN(C(=O)O)[CH]CO1 + [H] | 94.9 |
| methoxycarbonyl | C#CC1CN(C(=O)OC)CCO1 | C#CC1CN(C(=O)OC)[CH]CO1 + [H] | 94.9 |
| formyl | C#CC1CN(C=O)CCO1 | C#CC1CN(C=O)[CH]CO1 + [H] | 95.0 |
| methylsulfonyl | C#CC1CN(S(C)(=O)=O)CCO1 | C#CC1CN(S(C)(=O)=O)[CH]CO1 + [H] | 95.7 |
| acetoxy | C#CC1CN(OC(C)=O)CCO1 | C#CC1CN(OC(C)=O)[CH]CO1 + [H] | 95.9 |
| cyano | C#CC1CN(C#N)CCO1 | C#CC1CN(C#N)[CH]CO1 + [H] | 96.1 |
| methoxy | C#CC1CN(OC)CCO1 | C#CC1CN(OC)[CH]CO1 + [H] | 96.4 |
| hydroxy | C#CC1CN(O)CCO1 | C#CC1CN(O)[CH]CO1 + [H] | 96.6 |
| trifluoromethyl | C#CC1CN(C(F)(F)F)CCO1 | C#CC1CN(C(F)(F)F)[CH]CO1 + [H] | 96.8 |

| substituent | molecule | product | bond dissociation enthalpy (kcal/mol) |
| --- | --- | --- | --- |
| methylthio | C=Cc1ccc(SC)[nH]1 | C=Cc1[c]cc(SC)[nH]1 + [H] | 119.2 |
| benzyl | C=Cc1ccc(Cc2ccccc2)[nH]1 | C=Cc1[c]cc(Cc2ccccc2)[nH]1 + [H] | 119.2 |
| ethyl | C=Cc1ccc(CC)[nH]1 | C=Cc1[c]cc(CC)[nH]1 + [H] | 119.3 |
| H | C=Cc1ccc[nH]1 | C=Cc1[c]cc[nH]1 + [H] | 119.4 |
| bromo | C=Cc1ccc(Br)[nH]1 | C=Cc1[c]cc(Br)[nH]1 + [H] | 119.5 |
| carbamoyl | C=Cc1ccc(C(N)=O)[nH]1 | C=Cc1[c]cc(C(N)=O)[nH]1 + [H] | 119.5 |
| fluoro | C=Cc1ccc(F)[nH]1 | C=Cc1[c]cc(F)[nH]1 + [H] | 119.6 |
| acetamido | C=Cc1ccc(NC(C)=O)[nH]1 | C=Cc1[c]cc(NC(C)=O)[nH]1 + [H] | 119.6 |
| acetoxy | C=Cc1ccc(OC(C)=O)[nH]1 | C=Cc1[c]cc(OC(C)=O)[nH]1 + [H] | 119.7 |
| 2-thienyl | C=Cc1ccc(-c2cccs2)[nH]1 | C=Cc1[c]cc(-c2cccs2)[nH]1 + [H] | 119.7 |
| trifluoromethyl | C=Cc1ccc(C(F)(F)F)[nH]1 | C=Cc1[c]cc(C(F)(F)F)[nH]1 + [H] | 120.0 |
| cyano | C=Cc1ccc(C#N)[nH]1 | C=Cc1[c]cc(C#N)[nH]1 + [H] | 120.2 |